Bond dissociation enthalpy by substituent (calculated, gas phase, 298.15 K, from a machine-learned potential, ±0.02 eV)

{"substituent": "methoxy", "molecule": "COC[SiH2]C(C)=O", "product": "CO[CH][SiH2]C(C)=O + [H]", "bond_dissociation_enthalpy_ev": 3.895}
{"substituent": "trifluoromethoxy", "molecule": "CC(=O)[SiH2]COC(F)(F)F", "product": "CC(=O)[SiH2][CH]OC(F)(F)F + [H]", "bond_dissociation_enthalpy_ev": 4.101}
{"substituent": "acetoxy", "molecule": "CC(=O)OC[SiH2]C(C)=O", "product": "CC(=O)O[CH][SiH2]C(C)=O + [H]", "bond_dissociation_enthalpy_ev": 4.156}
{"substituent": "dihydroxyboryl", "molecule": "CC(=O)[SiH2]CB(O)O", "product": "CC(=O)[SiH2][CH]B(O)O + [H]", "bond_dissociation_enthalpy_ev": 4.269}
{"substituent": "methylsulfonyl", "molecule": "CC(=O)[SiH2]CS(C)(=O)=O", "product": "CC(=O)[SiH2][CH]S(C)(=O)=O + [H]", "bond_dissociation_enthalpy_ev": 4.338}
{"substituent": "H", "molecule": "C[SiH2]C(C)=O", "product": "[CH2][SiH2]C(C)=O + [H]", "bond_dissociation_enthalpy_ev": 4.404}

{"substituent": "H", "molecule": "CC(=O)OCCCCl", "product": "C[C]=O + [O]CCCCl", "bond_dissociation_enthalpy_ev": 4.323}
{"substituent": "hydroxy", "molecule": "CC(=O)OC(O)CCCl", "product": "C[C]=O + [O]C(O)CCCl", "bond_dissociation_enthalpy_ev": 4.339}
{"substituent": "cyclopropyl", "molecule": "CC(=O)OC(CCCl)C1CC1", "product": "C[C]=O + [O]C(CCCl)C1CC1", "bond_dissociation_enthalpy_ev": 4.345}
{"substituent": "propargyl", "molecule": "C#CCC(CCCl)OC(C)=O", "product": "C#CCC([O])CCCl + C[C]=O", "bond_dissociation_enthalpy_ev": 4.354}
{"substituent": "cyano", "molecule": "CC(=O)OC(C#N)CCCl", "product": "C[C]=O + N#CC([O])CCCl", "bond_dissociation_enthalpy_ev": 4.356}
{"substituent": "amino", "molecule": "CC(=O)OC(N)CCCl", "product": "C[C]=O + NC([O])CCCl", "bond_dissociation_enthalpy_ev": 4.407}

{"substituent": "4-cyanophenyl", "molecule": "N#Cc1ccc(CSCBr)cc1", "product": "[CH2]c1ccc(C#N)cc1 + [S]CBr", "bond_dissociation_enthalpy_ev": 2.782}
{"substituent": "4-aminophenyl", "molecule": "Nc1ccc(CSCBr)cc1", "product": "[CH2]c1ccc(N)cc1 + [S]CBr", "bond_dissociation_enthalpy_ev": 2.817}
{"substituent": "4-(trifluoromethyl)phenyl", "molecule": "FC(F)(F)c1ccc(CSCBr)cc1", "product": "[CH2]c1ccc(C(F)(F)F)cc1 + [S]CBr", "bond_dissociation_enthalpy_ev": 2.819}
{"substituent": "cyano", "molecule": "N#CCSCBr", "product": "[CH2]C#N + [S]CBr", "bond_dissociation_enthalpy_ev": 2.876}
{"substituent": "acetyl", "molecule": "CC(=O)CSCBr", "product": "[CH2]C(C)=O + [S]CBr", "bond_dissociation_enthalpy_ev": 3.034}
{"substituent": "amino", "molecule": "NCSCBr", "product": "[CH2]N + [S]CBr", "bond_dissociation_enthalpy_ev": 3.035}
{"substituent": "methoxycarbonyl", "molecule": "COC(=O)CSCBr", "product": "[CH2]C(=O)OC + [S]CBr", "bond_dissociation_enthalpy_ev": 3.065}
{"substituent": "carbamoyl", "molecule": "NC(=O)CSCBr", "product": "[CH2]C(N)=O + [S]CBr", "bond_dissociation_enthalpy_ev": 3.114}
{"substituent": "nitro", "molecule": "O=[N+]([O-])CSCBr", "product": "[CH2][N+](=O)[O-] + [S]CBr", "bond_dissociation_enthalpy_ev": 3.185}
{"substituent": "methoxy", "molecule": "COCSCBr", "product": "[CH2]OC + [S]CBr", "bond_dissociation_enthalpy_ev": 3.200}
{"substituent": "hydroxy", "molecule": "OCSCBr", "product": "[CH2]O + [S]CBr", "bond_dissociation_enthalpy_ev": 3.206}
{"substituent": "cyclopropyl", "molecule": "BrCSCC1CC1", "product": "[S]CBr + [CH2]C1CC1", "bond_dissociation_enthalpy_ev": 3.214}
{"substituent": "H", "molecule": "CSCBr", "product": "[CH3] + [S]CBr", "bond_dissociation_enthalpy_ev": 3.281}
{"substituent": "ethyl", "molecule": "CCCSCBr", "product": "[CH2]CC + [S]CBr", "bond_dissociation_enthalpy_ev": 3.289}
{"substituent": "propargyl", "molecule": "C#CCCSCBr", "product": "C#CC[CH2] + [S]CBr", "bond_dissociation_enthalpy_ev": 3.293}
{"substituent": "trifluoromethyl", "molecule": "FC(F)(F)CSCBr", "product": "[CH2]C(F)(F)F + [S]CBr", "bond_dissociation_enthalpy_ev": 3.300}
{"substituent": "isopropyl", "molecule": "CC(C)CSCBr", "product": "[CH2]C(C)C + [S]CBr", "bond_dissociation_enthalpy_ev": 3.310}
{"substituent": "hydroxymethyl", "molecule": "OCCSCBr", "product": "[CH2]CO + [S]CBr", "bond_dissociation_enthalpy_ev": 3.321}
{"substituent": "fluoro", "molecule": "FCSCBr", "product": "[CH2]F + [S]CBr", "bond_dissociation_enthalpy_ev": 3.322}
{"substituent": "aminomethyl", "molecule": "NCCSCBr", "product": "[CH2]CN + [S]CBr", "bond_dissociation_enthalpy_ev": 3.331}